Computed positions (Å) and forces (eV/Å, ±0.009), a distorted molecule. Atoms in the order of the SMILES, hydrogens last

CC#C[C@@H]1C=C[C@H](C(F)(F)F)C=C1:

Energy above the relaxed shape: 3.376 eV

atom x y z Fx Fy Fz
C1 -1.543 -3.901 -0.062 -9.073 -10.416 0.402
C2 -0.742 -2.984 -0.099 18.066 20.909 -0.754
C3 0.201 -1.886 -0.135 -7.919 -9.260 0.303
C4 1.133 -0.751 -0.168 0.030 0.077 0.006
C5 1.104 -0.006 1.139 -0.004 0.066 0.037
C6 0.841 1.295 1.247 -0.007 -0.048 -0.020
C7 0.542 2.175 0.070 0.008 0.041 0.003
C8 -0.800 2.863 0.253 0.003 -0.039 0.011
F9 -0.826 3.581 1.384 0.000 0.002 0.010
F10 -1.813 1.998 0.307 0.008 0.018 0.001
F11 -1.050 3.710 -0.754 -0.005 0.014 -0.022
C12 0.578 1.443 -1.238 0.001 -0.030 -0.003
C13 0.841 0.143 -1.342 -0.015 0.054 -0.029
H14 -1.995 -3.976 0.925 -0.408 -0.386 0.175
H15 -1.058 -4.848 -0.288 -0.252 -0.568 -0.024
H16 -2.339 -3.745 -0.788 -0.465 -0.347 -0.100
H17 2.140 -1.164 -0.300 0.034 -0.025 -0.003
H18 1.308 -0.588 2.027 0.006 -0.020 -0.003
H19 0.837 1.763 2.222 0.000 -0.001 0.001
H20 1.260 3.002 0.045 -0.012 -0.018 -0.005
H21 0.377 2.023 -2.129 -0.001 -0.005 0.013
H22 0.847 -0.329 -2.315 0.007 -0.015 0.003